## Reaction thermochemistry, calculated (isolated molecules, 298.15 K, from a machine-learned potential, ±0.04 eV)

reaction	type	ΔH (eV)	ΔG (eV)
CN(c1ccc2cnsc2c1)C12NCOC1CCCO2 + ClCl = ClCN(c1ccc2cnsc2c1)C12NCOC1CCCO2 + Cl	chlorination of a saturated carbon	-1.441	-1.402
CN(c1ccc2cnsc2c1)C12NCOC1CCCO2 + ClCl = CN(c1ccc2cnsc2c1)C12NCOC1(Cl)CCCO2 + Cl	chlorination of a saturated carbon	-1.405	-1.355
CN(c1ccc2cnsc2c1)C12NCOC1CCCO2 + O[N+](=O)[O-] = CN(c1ccc2c([N+](=O)[O-])nsc2c1)C12NCOC1CCCO2 + O	nitration of the aromatic ring with nitric acid	-1.114	-1.032
CN(c1ccc2cnsc2c1)C12NCOC1CCCO2 + ClCl = CN(c1ccc2c(Cl)nsc2c1)C12NCOC1CCCO2 + Cl	chlorination of the aromatic ring	-1.276	-1.230
CC(C)CC(=O)OCC(F)(F)F + ClCl = CC(C)CC(=O)OC(Cl)C(F)(F)F + Cl	chlorination of a saturated carbon	-1.116	-1.080
CC(C)CC(=O)OCC(F)(F)F + ClCl = CC(C)(Cl)CC(=O)OCC(F)(F)F + Cl	chlorination of a saturated carbon	-1.369	-1.317
CC(C)CC(=O)OCC(F)(F)F + C = CC(=O)OCC(F)(F)F + CC(C)C	exchange of groups with methane	0.117	0.016
CC(C)CC(=O)OCC(F)(F)F + O = CC(C)CC(=O)O + OCC(F)(F)F	hydrolysis of the C(=O)-O bond	0.084	0.012
N#CCC=CC(=O)OCc1ccncc1 + O = N#CCC(O)CC(=O)OCc1ccncc1	addition of water to the C=C bond	-0.566	-0.058
N#CCC=CC(=O)OCc1ccncc1 + O = N#CCCC(O)C(=O)OCc1ccncc1	addition of water to the C=C bond	-0.476	0.026
N#CCC=CC(=O)OCc1ccncc1 + ClCl = N#CCC=CC(=O)OCc1ccnc(Cl)c1 + Cl	chlorination of the aromatic ring	-1.326	-1.293
N#CCC=CC(=O)OCc1ccncc1 + Cl = N#CCC(Cl)CC(=O)OCc1ccncc1	addition of hydrogen chloride to the C=C bond	-0.647	-0.155
SC1CCCC(S)C1 + ClCl = SC1CCC(Cl)C(S)C1 + Cl	chlorination of a saturated carbon	-1.345	-1.315
SC1CCCC(S)C1 + ClCl = SC1CCCC(S)C1Cl + Cl	chlorination of a saturated carbon	-1.333	-1.293